**Electron affinities of radicals (calculated, isolated molecules, 298.15 K, ±0.6 kcal/mol)**

radical,anion,electron affinity (kcal/mol)
[CH2]S(=O)(=O)c1cc(C(=O)OC)[nH]n1,[CH2-]S(=O)(=O)c1cc(C(=O)OC)[nH]n1,56.3
COC(=O)C1=CC(S(C)(=O)=O)=N[N]1,COC(=O)c1cc(S(C)(=O)=O)n[n-]1,101.4
COC1=N[N]C(c2ccccc2)=C1,COc1cc(-c2ccccc2)[n-]n1,62.2
COC1=N[N]C(Br)=C1,COc1cc(Br)[n-]n1,67.9
COC1=CC(Br)=N[N]1,COc1cc(Br)n[n-]1,67.9